# Isomers (computed, isolated molecules, 298.15 K)

## C5H8S (±0.007 eV)

| isomer | ΔH relative to the lowest isomer listed (eV) |
| --- | --- |
| S[C@@H]1[C@@H]2CC[C@H]12 | 0.000 |
| S[C@H]1[C@@H]2CC[C@H]12 | 0.010 |

## C14H24N4O2Si (±0.04 eV)

| isomer | ΔH relative to the lowest isomer listed (eV) |
| --- | --- |
| C[Si](C)(C)C1(NC(=O)c2nnccc2CO)CCNCC1 | 0.000 |
| CN[C@H]1CC[C@H](C(=O)c2ncc(O)nn2)C[C@@H]1[Si](C)(C)C | 0.375 |

## C7H9NO2 (±0.009 eV)

| isomer | ΔH relative to the lowest isomer listed (eV) |
| --- | --- |
| C#C[C@H]1NC(=O)[C@@H]1CCO | 0.000 |
| C#C[C@H]1NC(=O)[C@H]1CCO | 0.009 |

## C6H10FN (±0.008 eV)

| isomer | ΔH relative to the lowest isomer listed (eV) |
| --- | --- |
| FC/N=C/CC1CC1 | 0.000 |
| FC/N=C\CC1CC1 | 0.196 |

## C5H6F3NO (±0.009 eV)

| isomer | ΔH relative to the lowest isomer listed (eV) |
| --- | --- |
| NC(=O)/C=C/CC(F)(F)F | 0.000 |
| NC(=O)/C=C\CC(F)(F)F | 0.015 |

## C7H6N8O4S (±0.04 eV)

| isomer | ΔH relative to the lowest isomer listed (eV) |
| --- | --- |
| O=C(NC(=O)n1nnnc1C(=O)CO)Nc1cnns1 | 0.000 |
| COC(=O)[C@](OC)(c1nnns1)N(C#N)c1nnno1 | 3.212 |